Electron affinities of radicals, computed (isolated molecules, 298.15 K, machine-learned potential, ±0.5 kcal/mol):

{"radical": "[O]C(=O)CC(=O)OC(=O)Cc1ccco1", "anion": "O=C([O-])CC(=O)OC(=O)Cc1ccco1", "electron_affinity_kcal_per_mol": 99.2}
{"radical": "O=C(O)[CH]C(=O)OC(=O)Cc1ccco1", "anion": "O=C(O)[CH-]C(=O)OC(=O)Cc1ccco1", "electron_affinity_kcal_per_mol": 78.7}
{"radical": "O=C(O)CC(=O)OC(=O)[CH]c1ccco1", "anion": "O=C(O)CC(=O)OC(=O)[CH-]c1ccco1", "electron_affinity_kcal_per_mol": 54.0}
{"radical": "[O]C(=O)CCC(=O)OC(=O)CBr", "anion": "O=C([O-])CCC(=O)OC(=O)CBr", "electron_affinity_kcal_per_mol": 97.4}
{"radical": "O=C(O)[CH]CC(=O)OC(=O)CBr", "anion": "O=C(O)[CH-]CC(=O)OC(=O)CBr", "electron_affinity_kcal_per_mol": 61.2}
{"radical": "O=C(O)C[CH]C(=O)OC(=O)CBr", "anion": "O=C(O)C[CH-]C(=O)OC(=O)CBr", "electron_affinity_kcal_per_mol": 66.3}
{"radical": "O=C(O)CCC(=O)OC(=O)[CH]Br", "anion": "O=C(O)CCC(=O)OC(=O)[CH-]Br", "electron_affinity_kcal_per_mol": 67.6}